Computed bond lengths and angles (gas phase, atoms numbered as in the SMILES, hydrogens last)

**C[C@@H](Oc1nnco1)[C@@H](C=O)C(=O)c1c[nH]nn1**

| bond | length (Å) |
| --- | --- |
| C1-C2 | 1.511 |
| C2-O3 | 1.456 |
| O3-C4 | 1.312 |
| C4:N5 | 1.290 |
| N5:N6 | 1.409 |
| N6:C7 | 1.281 |
| C7:O8 | 1.363 |
| C2-C9 | 1.516 |
| C9-C10 | 1.522 |
| C10=O11 | 1.205 |
| C9-C12 | 1.529 |
| C12=O13 | 1.210 |
| C12-C14 | 1.471 |
| C14:C15 | 1.375 |
| C15:N16 | 1.341 |
| N16:N17 | 1.348 |
| N17:N18 | 1.296 |
| O8:C4 | 1.347 |
| N18:C14 | 1.365 |

| angle | value (degrees) |
| --- | --- |
| C1-C2-O3 | 109.1 |
| C1-C2-C9 | 113.9 |
| O3-C2-C9 | 103.6 |
| C2-O3-C4 | 114.8 |
| O3-C4-N5 | 130.4 |
| O3-C4-O8 | 115.1 |
| N5-C4-O8 | 114.6 |
| C4-N5-N6 | 104.8 |
| N5-N6-C7 | 106.0 |
| N6-C7-O8 | 113.6 |
| C7-O8-C4 | 101.0 |
| C2-C9-C10 | 113.1 |
| C2-C9-C12 | 111.1 |
| C10-C9-C12 | 106.8 |

**COc1cccc(/N=N/[C@@H]2CO[C@@H](S(=O)(=O)CCO)O2)c1**

| bond | length (Å) |
| --- | --- |
| C1-O2 | 1.415 |
| O2-C3 | 1.356 |
| C3:C4 | 1.391 |
| C4:C5 | 1.399 |
| C5:C6 | 1.381 |
| C6:C7 | 1.399 |
| C7-N8 | 1.429 |
| N8=N9 | 1.245 |
| N9-C10 | 1.463 |
| C10-C11 | 1.524 |
| C11-O12 | 1.434 |
| O12-C13 | 1.382 |
| C13-S14 | 1.842 |
| S14=O15 | 1.440 |
| S14=O16 | 1.435 |
| S14-C17 | 1.775 |
| C17-C18 | 1.525 |
| C18-O19 | 1.405 |
| C13-O20 | 1.389 |
| C7:C21 | 1.384 |
| C21:C3 | 1.397 |
| O20-C10 | 1.417 |

| angle | value (degrees) |
| --- | --- |
| C1-O2-C3 | 116.9 |
| O2-C3-C4 | 124.7 |
| O2-C3-C21 | 115.6 |
| C4-C3-C21 | 119.7 |
| C3-C4-C5 | 119.5 |
| C4-C5-C6 | 121.4 |
| C5-C6-C7 | 118.2 |
| C6-C7-N8 | 123.9 |
| C6-C7-C21 | 121.4 |
| N8-C7-C21 | 114.8 |
| C7-N8-N9 | 114.5 |
| N8-N9-C10 | 111.0 |
| N9-C10-C11 | 110.0 |
| N9-C10-O20 | 107.4 |